**Calculated bonds broken and formed (isolated molecules, 298.15 K, bond dissociation enthalpies in kcal/mol, machine-learned potential, ±0.5 kcal/mol)**

CCn1nccc1N(C)C + ClCl -> CCn1nccc1N(C)CCl + Cl; broken C-H in CCn1nccc1N(C)C 93.6, Cl-Cl in ClCl 57.8; formed C-Cl in CCn1nccc1N(C)CCl 80.8, H-Cl in Cl 103.0; ΔH 151.4 - 183.8 = -32.4 kcal/mol